## Electron affinities of radicals, computed (gas phase, 298.15 K, from a machine-learned potential, ±3 kJ/mol)

| radical | anion | electron affinity (kJ/mol) |
| --- | --- | --- |
| FC(F)(F)C[N]Cc1ccccc1 | FC(F)(F)C[N-]Cc1ccccc1 | 163.2 |
| CN(C)C[N]S(=O)(=O)c1cccc(N(C)C)c1 | CN(C)C[N-]S(=O)(=O)c1cccc(N(C)C)c1 | 307.1 |